Deprotonation enthalpies (calculated, gas phase, 298.15 K, machine-learned potential, ±2 kJ/mol):

**N#Cc1ccc2nc(Cl)[nH]c2c1**

{"ion_formed": "N#Cc1ccc2nc(Cl)[n-]c2c1", "atom": "N", "deprotonation_enthalpy_kj_per_mol": 1336.7}

**N#Cc1ccc2nc(F)[nH]c2c1**

{"ion_formed": "N#Cc1ccc2nc(F)[n-]c2c1", "atom": "N", "deprotonation_enthalpy_kj_per_mol": 1333.0}

**N#Cc1ccc2nc(O)[nH]c2c1**

{"ion_formed": "N#Cc1ccc2nc([O-])[nH]c2c1", "atom": "O", "deprotonation_enthalpy_kj_per_mol": 1338.9}
{"ion_formed": "N#Cc1ccc2nc(O)[n-]c2c1", "atom": "N", "deprotonation_enthalpy_kj_per_mol": 1363.2}

**N#Cc1ccc2nc(S)[nH]c2c1**

{"ion_formed": "N#Cc1ccc2nc([S-])[nH]c2c1", "atom": "S", "deprotonation_enthalpy_kj_per_mol": 1324.1}
{"ion_formed": "N#Cc1ccc2nc(S)[n-]c2c1", "atom": "N", "deprotonation_enthalpy_kj_per_mol": 1348.7}

**N#Cc1ccc2nc[nH]c2c1**

{"ion_formed": "N#Cc1ccc2nc[n-]c2c1", "atom": "N", "deprotonation_enthalpy_kj_per_mol": 1370.7}

**N#Cc1nc2ccc(-c3ccccc3)cc2[nH]1**

{"ion_formed": "N#Cc1nc2ccc(-c3ccccc3)cc2[n-]1", "atom": "N", "deprotonation_enthalpy_kj_per_mol": 1347.5}